A relaxed molecule: calculated positions (Å); atoms in the order of the SMILES, hydrogens last

## FC(F)C1=C[C@H]1CCl

atom  x (Å)   y (Å)   z (Å)
F1    0.304   -1.649  -1.836
C2    1.186   -0.662  -1.530
F3    2.297   -1.261  -1.037
C4    0.600   0.227   -0.511
C5    0.220   1.405   -0.134
C6    0.016   0.304   0.870
C7    -1.358  -0.239  1.132
Cl8   -2.231  0.797   2.307
H9    1.452   -0.144  -2.449
H10   0.106   2.456   -0.325
H11   0.685   0.257   1.724
H12   -1.952  -0.257  0.223
H13   -1.325  -1.233  1.568